Computed positions (Å), displacements from the relaxed shape (Å), forces (eV/Å, ±0.009) and work on the way back, half of force times distance (eV), distorted molecules. Atoms in the order of the SMILES, hydrogens last

## CO[C@@](O)(C[SiH3])CCO

atom,x (Å),y (Å),z (Å),dx (Å),dy (Å),dz (Å),Fx (eV/Å),Fy (eV/Å),Fz (eV/Å),work (eV)
C1,-0.488,0.520,2.213,-0.005,0.015,0.025,1.666,-0.710,-1.315,0.026
O2,0.334,0.405,0.977,0.029,0.016,-0.038,-1.306,0.173,2.263,0.061
C3,-0.297,-0.371,-0.012,-0.013,0.008,0.016,0.890,-0.025,-0.397,0.009
O4,-0.665,-1.642,0.428,0.015,0.000,-0.006,0.294,-0.635,0.509,-0.001
C5,-1.532,0.289,-0.582,0.004,-0.010,-0.007,-0.463,0.482,0.654,0.006
Si6,-1.396,2.160,-0.868,0.005,0.015,0.002,-0.544,-0.333,0.126,0.004
C7,0.803,-0.472,-1.029,-0.004,0.027,0.063,-0.478,-0.514,-3.990,0.132
C8,2.096,-1.052,-0.581,-0.026,-0.017,-0.015,2.022,1.450,0.768,0.044
O9,1.951,-2.361,-0.126,0.041,0.008,-0.038,-1.879,-0.868,-0.216,0.038
H10,0.155,1.027,2.913,0.015,0.023,-0.011,0.067,0.031,0.254,0.001
H11,-0.789,-0.468,2.557,-0.009,0.007,-0.001,0.159,0.075,0.013,0.000
H12,-1.340,1.104,2.001,0.036,-0.006,-0.016,-1.013,0.719,-0.122,0.019
H13,0.145,-2.192,0.540,0.024,-0.012,0.037,-0.608,0.643,-0.242,0.016
H14,-1.805,-0.204,-1.503,0.011,-0.006,0.004,-0.037,-0.153,-0.325,0.000
H15,-2.360,0.079,0.117,-0.001,-0.032,-0.001,0.154,0.181,-0.231,0.003
H16,-0.251,2.479,-1.715,-0.021,0.001,-0.008,0.261,0.088,-0.143,0.002
H17,-1.296,2.916,0.403,0.008,0.021,0.007,-0.014,-0.087,-0.125,0.001
H18,-2.629,2.601,-1.590,-0.013,0.006,-0.007,0.234,-0.066,0.172,0.002
H19,1.008,0.518,-1.545,0.011,0.034,-0.024,-0.207,-1.018,0.893,0.029
H20,0.414,-1.140,-1.892,-0.019,0.007,-0.008,0.423,0.922,1.248,0.006
H21,2.879,-1.068,-1.360,0.020,-0.024,0.011,-0.586,0.359,-0.122,0.011
H22,2.489,-0.384,0.224,0.009,0.015,-0.017,-0.191,-0.554,-0.350,0.002
H23,2.674,-2.643,0.391,-0.014,0.004,-0.007,1.152,-0.162,0.681,0.011

Sum of the work: 0.422 eV. Energy above the relaxed shape: 0.426 eV

## O=P(O)(O)O[P@@](=O)(O)OCBr

atom,x (Å),y (Å),z (Å),dx (Å),dy (Å),dz (Å),Fx (eV/Å),Fy (eV/Å),Fz (eV/Å),work (eV)
O1,-0.552,2.672,-0.513,0.001,0.025,0.011,0.376,-0.652,0.017,0.008
P2,-1.331,1.458,-0.262,0.047,-0.021,-0.042,-3.147,1.986,1.108,0.118
O3,-1.971,0.667,-1.399,0.023,-0.004,-0.002,-0.442,-0.200,-1.198,0.003
O4,-2.629,1.685,0.640,-0.010,-0.036,-0.050,1.047,-0.370,-0.813,-0.022
O5,-0.563,0.343,0.530,-0.071,-0.058,-0.054,0.463,0.245,1.647,0.068
P6,0.783,-0.001,-0.153,-0.084,0.039,-0.008,5.054,-1.916,5.976,0.274
O7,0.568,-0.530,-1.414,-0.003,0.023,0.067,-1.153,-2.057,-5.853,0.218
O8,1.836,1.135,-0.007,0.030,-0.056,-0.001,-1.521,2.256,-0.145,0.086
O9,1.546,-1.129,0.869,0.008,-0.075,0.026,-0.800,3.387,-1.418,0.149
C10,1.542,-2.455,0.553,0.121,-0.016,-0.052,-5.025,3.001,2.013,0.380
Br11,-0.250,-3.131,1.230,0.014,0.006,-0.023,0.374,-0.335,-0.231,-0.004
H12,-1.314,0.119,-1.844,-0.005,-0.005,-0.020,0.168,-0.328,-0.329,-0.004
H13,-2.502,2.487,1.132,0.070,-0.078,-0.015,-0.156,0.598,0.456,0.032
H14,1.397,2.038,-0.241,0.083,0.035,-0.004,0.870,-1.859,0.491,-0.003
H15,2.182,-2.883,1.144,-0.021,0.041,-0.026,3.690,-2.711,2.785,0.131
H16,1.494,-2.658,-0.407,0.032,-0.001,0.049,0.200,-1.045,-4.508,0.107

Sum of the work: 1.541 eV. Energy above the relaxed shape: 1.534 eV

## CN(C)COC(=O)/C=C/Cc1ccccc1

atom,x (Å),y (Å),z (Å),dx (Å),dy (Å),dz (Å),Fx (eV/Å),Fy (eV/Å),Fz (eV/Å),work (eV)
C1,-1.601,1.864,3.395,-0.038,-0.022,0.007,1.592,2.844,-0.143,0.062
N2,-1.895,2.901,2.364,-0.018,0.035,0.000,-0.012,-1.066,0.311,0.019
C3,-3.228,2.709,1.817,0.006,-0.001,-0.048,-1.146,-0.249,2.887,0.073
C4,-0.927,2.967,1.348,-0.028,0.017,0.001,1.546,-0.842,1.169,0.028
O5,-0.724,1.712,0.633,-0.018,0.017,0.017,-0.120,-0.563,0.016,0.004
C6,-1.300,1.568,-0.554,0.006,-0.025,0.029,-1.506,3.129,-1.618,0.067
O7,-1.949,2.489,-1.132,0.010,0.019,-0.035,1.554,-2.462,1.604,0.044
C8,-1.058,0.294,-1.199,0.024,0.013,0.027,-0.563,-1.776,-1.419,0.037
C9,-0.390,-0.756,-0.680,-0.001,-0.040,-0.008,-0.027,2.835,1.725,0.064
C10,-0.133,-2.015,-1.324,0.016,0.022,0.010,-0.603,-1.355,-1.085,0.025
C11,1.317,-2.295,-1.468,-0.012,0.011,0.032,2.751,0.319,-1.103,0.032
C12,2.009,-3.313,-0.765,0.045,-0.004,0.008,-2.979,0.957,-0.017,0.069
C13,3.333,-3.558,-0.915,0.003,-0.023,0.003,0.759,0.662,-0.268,0.007
C14,4.056,-2.747,-1.761,-0.018,0.009,0.033,0.657,0.315,-1.118,0.023
C15,3.454,-1.741,-2.538,0.006,0.009,-0.013,-0.605,-1.032,1.503,0.016
C16,2.102,-1.490,-2.371,0.016,0.036,0.005,-1.024,-1.159,0.950,0.027
H17,-0.559,2.044,3.755,-0.010,-0.003,0.005,-0.823,-0.121,-0.137,-0.004
H18,-2.280,2.006,4.205,-0.030,-0.004,-0.019,-0.455,-0.011,0.544,-0.002
H19,-1.638,0.894,3.028,0.006,0.039,0.004,-0.293,-1.918,-0.808,0.040
H20,-3.399,3.451,1.082,0.033,-0.008,-0.020,-0.435,0.566,-0.703,0.002
H21,-3.946,2.824,2.721,-0.015,-0.023,0.031,0.885,0.056,-1.640,0.033
H22,-3.426,1.705,1.439,-0.016,-0.014,0.011,0.212,-0.097,-0.323,0.003
H23,-1.148,3.704,0.637,0.018,-0.012,0.010,-0.421,1.035,-0.906,0.015
H24,0.076,3.108,1.784,0.001,-0.032,-0.006,-0.503,0.200,-0.064,0.003
H25,-1.550,0.148,-2.192,-0.014,-0.036,0.011,0.484,0.472,0.888,0.007
H26,0.048,-0.566,0.320,-0.006,0.002,0.013,-0.159,-0.407,-0.594,0.004
H27,-0.571,-2.806,-0.744,0.015,0.025,-0.020,-0.237,-0.494,0.489,0.013
H28,-0.665,-2.069,-2.291,-0.017,-0.012,0.012,0.392,0.138,0.199,0.003
H29,1.390,-3.872,-0.080,0.004,0.048,0.012,0.135,-0.363,0.163,0.007
H30,3.813,-4.311,-0.346,0.004,0.006,0.001,0.371,-0.632,0.375,0.001
H31,5.114,-2.921,-1.915,-0.021,0.009,-0.006,-0.003,-0.032,0.143,0.001
H32,4.055,-1.187,-3.195,0.033,-0.046,0.014,0.547,0.727,-0.797,0.013
H33,1.579,-0.734,-2.927,-0.024,0.004,0.012,0.032,0.323,-0.224,0.001

Sum of the work: 0.736 eV. Energy above the relaxed shape: 0.739 eV

## O=C1N[C@@H](F)[C@@H]1c1ccc([N+](=O)[O-])cc1

atom,x (Å),y (Å),z (Å),dx (Å),dy (Å),dz (Å),Fx (eV/Å),Fy (eV/Å),Fz (eV/Å),work (eV)
O1,0.069,-2.912,-1.856,0.000,0.000,0.000,-0.006,0.025,-0.041,0.000
C2,0.708,-1.903,-1.935,0.000,0.000,0.000,0.024,-0.118,0.255,0.000
N3,2.035,-1.652,-2.196,0.000,0.000,0.000,-0.075,0.012,-0.006,0.000
C4,1.959,-0.242,-1.956,0.000,0.000,0.000,0.082,-0.066,-0.385,0.000
F5,2.290,0.512,-3.055,0.000,0.000,0.000,0.062,0.006,-0.015,0.000
C6,0.438,-0.397,-1.730,0.000,0.000,0.000,1.210,0.363,-1.584,0.000
C7,-0.050,0.112,-0.482,0.090,0.082,-0.067,-4.671,-4.436,3.385,0.505
C8,-1.038,-0.792,0.265,0.000,0.000,0.000,1.582,1.857,-0.873,0.000
C9,-1.590,-0.381,1.472,0.000,0.000,0.000,0.288,-0.493,-0.849,0.000
C10,-1.226,0.855,1.982,0.000,0.000,0.000,0.378,0.662,-0.026,0.000
N11,-1.804,1.293,3.261,0.000,0.000,0.000,0.079,0.072,-0.048,0.000
O12,-2.603,0.549,3.806,0.000,0.000,0.000,-0.035,-0.057,0.005,0.000
O13,-1.447,2.376,3.699,0.000,0.000,0.000,-0.004,0.020,0.017,0.000
C14,-0.337,1.694,1.330,0.000,0.000,0.000,-0.608,-0.282,0.689,0.000
C15,0.201,1.272,0.124,0.000,0.000,0.000,1.535,2.163,-0.491,0.000
H16,2.820,-2.268,-2.328,0.000,0.000,0.000,-0.015,-0.016,-0.003,0.000
H17,2.552,0.126,-1.122,0.000,0.000,0.000,-0.015,0.013,0.018,0.000
H18,-0.107,0.030,-2.572,0.000,0.000,0.000,0.046,-0.062,-0.125,0.000
H19,-1.300,-1.754,-0.150,0.000,0.000,0.000,0.073,0.032,-0.089,0.000
H20,-2.285,-0.999,2.016,0.000,0.000,0.000,-0.016,-0.039,-0.008,0.000
H21,-0.085,2.648,1.764,0.000,0.000,0.000,0.013,-0.032,-0.046,0.000
H22,0.891,1.919,-0.404,0.000,0.000,0.000,0.075,0.376,0.219,0.000

Sum of the work: 0.505 eV. Energy above the relaxed shape: 0.541 eV

## [N-]=[N+]=C/C=C/CS

atom,x (Å),y (Å),z (Å),dx (Å),dy (Å),dz (Å),Fx (eV/Å),Fy (eV/Å),Fz (eV/Å),work (eV)
N1,1.510,1.946,-3.182,-0.003,0.002,0.007,0.100,1.487,-2.742,0.008
N2,1.499,1.461,-2.182,0.000,0.034,-0.007,-0.373,-1.708,2.922,0.039
C3,1.446,0.854,-1.020,-0.020,0.020,-0.006,1.484,0.074,-0.264,0.013
C4,0.208,0.454,-0.440,0.010,-0.030,-0.017,0.443,0.166,0.478,0.004
C5,0.100,-0.136,0.751,0.037,-0.013,-0.016,-2.880,-0.370,0.464,0.055
C6,-1.302,-0.529,1.351,-0.042,-0.045,0.011,1.564,2.029,-0.537,0.081
S7,-1.439,-2.291,1.533,0.029,-0.007,-0.021,-0.356,-0.536,0.310,0.007
H8,2.431,0.645,-0.592,0.006,-0.001,-0.030,-0.549,0.130,-0.144,0.000
H9,-0.661,0.728,-0.976,0.026,-0.012,0.018,-0.902,0.125,-0.498,0.017
H10,0.913,-0.414,1.350,-0.028,-0.017,0.010,1.190,-0.276,0.569,0.011
H11,-2.073,-0.041,0.727,-0.001,0.051,-0.002,0.140,-0.591,0.248,0.015
H12,-1.401,-0.074,2.367,-0.022,0.015,0.019,0.100,-0.573,-0.669,0.012
H13,-1.261,-2.610,0.252,-0.024,-0.006,-0.024,0.043,0.043,-0.138,-0.001

Sum of the work: 0.262 eV. Energy above the relaxed shape: 0.265 eV